Computed heats of reaction (gas phase, 298.15 K, ±2 kJ/mol)

| reaction | type | heat of reaction (kJ/mol) | Gibbs energy of reaction (kJ/mol) | log10 K |
| --- | --- | --- | --- | --- |
| C=CN(C)CC(C)=O + [H][H] = C=CN(C)CC(C)O | hydrogenation of the C=O bond | -68 | -30 | 5.2 |
| C=CN(C)CC(C)C + Br = CC(C)CN(C)CCBr | addition of hydrogen bromide to the C=C bond | -43 | 0 | -0.1 |